**Computed bond dissociation enthalpies of CC(CO)OC(F)(F)F (gas phase, 298.15 K, ±0.02 eV)**

bond,radicals formed,bond dissociation enthalpy (eV)
C-F,CC(CO)O[C](F)F + fluorine atom ([F]),5.525
O-H,CC(C[O])OC(F)(F)F + hydrogen atom ([H]),4.605
C-O,CC([O])CO + F[C](F)F,4.532
C-H,[CH2]C(CO)OC(F)(F)F + hydrogen atom ([H]),4.477
C-O,C[CH]CO + [O]C(F)(F)F,4.364
C-H,C[C](CO)OC(F)(F)F + hydrogen atom ([H]),4.307
C-O,[CH2]C(C)OC(F)(F)F + hydroxyl radical ([OH]),4.153
C-H,CC([CH]O)OC(F)(F)F + hydrogen atom ([H]),4.123
C-C,methyl radical ([CH3]) + OC[CH]OC(F)(F)F,4.000
C-C,C[CH]OC(F)(F)F + [CH2]O,3.765